Electron affinities of radicals (computed, isolated molecules, 298.15 K, from a machine-learned potential, ±0.4 kcal/mol)

{"radical": "CC(C)([S])CCO", "anion": "CC(C)([S-])CCO", "electron_affinity_kcal_per_mol": 60.1}
{"radical": "CC(C)(S)CC[O]", "anion": "CC(C)(S)CC[O-]", "electron_affinity_kcal_per_mol": 49.5}